**Conformers, computed (gas phase, atoms numbered as in the SMILES, hydrogens last, ±0.004 eV)**

COc1ccc(CCCC2CCC2)cc1:

conformer: shape | energy above the lowest (eV)
1: C1-O2-C3-C4 -179°; C5-C6-C7-C8 -73°; C6-C7-C8-C9 -64°; C7-C8-C9-C10 178°; C8-C9-C10-C11 -67° | 0.000
2: C1-O2-C3-C4 1°; C5-C6-C7-C8 -94°; C6-C7-C8-C9 180°; C7-C8-C9-C10 179°; C8-C9-C10-C11 -67° | 0.010
3: C1-O2-C3-C4 -180°; C5-C6-C7-C8 -105°; C6-C7-C8-C9 63°; C7-C8-C9-C10 178°; C8-C9-C10-C11 -172° | 0.010
4: C1-O2-C3-C4 -1°; C5-C6-C7-C8 -71°; C6-C7-C8-C9 -61°; C7-C8-C9-C10 -65°; C8-C9-C10-C11 -64° | 0.018
5: C1-O2-C3-C4 1°; C5-C6-C7-C8 -93°; C6-C7-C8-C9 -177°; C7-C8-C9-C10 -63°; C8-C9-C10-C11 -62° | 0.027

COc1ccc(CCC[C@H]2CO2)cc1:

1: C1-O2-C3-C4 -2°; C5-C6-C7-C8 -103°; C6-C7-C8-C9 65°; C7-C8-C9-C10 68°; C8-C9-C10-C11 -152° | 0.000
2: C1-O2-C3-C4 180°; C5-C6-C7-C8 -101°; C6-C7-C8-C9 65°; C7-C8-C9-C10 68°; C8-C9-C10-C11 -151° | 0.005
3: C1-O2-C3-C4 179°; C5-C6-C7-C8 70°; C6-C7-C8-C9 60°; C7-C8-C9-C10 176°; C8-C9-C10-C11 -144° | 0.026
4: C1-O2-C3-C4 -180°; C5-C6-C7-C8 -104°; C6-C7-C8-C9 62°; C7-C8-C9-C10 179°; C8-C9-C10-C11 -144° | 0.029
5: C1-O2-C3-C4 179°; C5-C6-C7-C8 109°; C6-C7-C8-C9 -61°; C7-C8-C9-C10 -179°; C8-C9-C10-C11 -143° | 0.036

COc1ccc(CCCN(C)C)cc1:

1: C1-O2-C3-C4 -179°; C5-C6-C7-C8 -81°; C6-C7-C8-C9 -59°; C7-C8-C9-N10 -55°; C8-C9-N10-C11 -66° | 0.000
2: C1-O2-C3-C4 1°; C5-C6-C7-C8 -83°; C6-C7-C8-C9 -59°; C7-C8-C9-N10 -55°; C8-C9-N10-C11 171° | 0.002
3: C1-O2-C3-C4 -180°; C5-C6-C7-C8 -87°; C6-C7-C8-C9 -177°; C7-C8-C9-N10 -56°; C8-C9-N10-C11 -67° | 0.050
4: C1-O2-C3-C4 179°; C5-C6-C7-C8 -110°; C6-C7-C8-C9 61°; C7-C8-C9-N10 -174°; C8-C9-N10-C11 -70° | 0.067
5: C1-O2-C3-C4 -180°; C5-C6-C7-C8 -108°; C6-C7-C8-C9 64°; C7-C8-C9-N10 172°; C8-C9-N10-C11 68° | 0.074

COc1ccc(CCCOc2ccccc2)cc1:

1: C1-O2-C3-C4 1°; C5-C6-C7-C8 -97°; C6-C7-C8-C9 56°; C7-C8-C9-O10 59°; C8-C9-O10-C11 -174° | 0.000
2: C1-O2-C3-C4 0°; C5-C6-C7-C8 -84°; C6-C7-C8-C9 -57°; C7-C8-C9-O10 -59°; C8-C9-O10-C11 175° | 0.008
3: C1-O2-C3-C4 180°; C5-C6-C7-C8 -94°; C6-C7-C8-C9 59°; C7-C8-C9-O10 59°; C8-C9-O10-C11 -179° | 0.010
4: C1-O2-C3-C4 -180°; C5-C6-C7-C8 -92°; C6-C7-C8-C9 178°; C7-C8-C9-O10 63°; C8-C9-O10-C11 -178° | 0.058

COc1ccc(CCCP(C)C)cc1:

1: C1-O2-C3-C4 -180°; C5-C6-C7-C8 75°; C6-C7-C8-C9 59°; C7-C8-C9-P10 63°; C8-C9-P10-C11 75° | 0.000
2: C1-O2-C3-C4 -1°; C5-C6-C7-C8 -106°; C6-C7-C8-C9 63°; C7-C8-C9-P10 179°; C8-C9-P10-C11 175° | 0.006
3: C1-O2-C3-C4 1°; C5-C6-C7-C8 -111°; C6-C7-C8-C9 61°; C7-C8-C9-P10 179°; C8-C9-P10-C11 71° | 0.009
4: C1-O2-C3-C4 -1°; C5-C6-C7-C8 -108°; C6-C7-C8-C9 61°; C7-C8-C9-P10 180°; C8-C9-P10-C11 -177° | 0.012
5: C1-O2-C3-C4 180°; C5-C6-C7-C8 -92°; C6-C7-C8-C9 180°; C7-C8-C9-P10 -179°; C8-C9-P10-C11 -74° | 0.024

COc1ccc(CCC[S@](C)=O)cc1:

1: C1-O2-C3-C4 2°; C5-C6-C7-C8 102°; C6-C7-C8-C9 -60°; C7-C8-C9-S10 -72°; C8-C9-S10-C11 -177° | 0.000
2: C1-O2-C3-C4 -1°; C5-C6-C7-C8 72°; C6-C7-C8-C9 56°; C7-C8-C9-S10 65°; C8-C9-S10-C11 172° | 0.005
3: C1-O2-C3-C4 -1°; C5-C6-C7-C8 -71°; C6-C7-C8-C9 -60°; C7-C8-C9-S10 -177°; C8-C9-S10-C11 176° | 0.022
4: C1-O2-C3-C4 -1°; C5-C6-C7-C8 -113°; C6-C7-C8-C9 59°; C7-C8-C9-S10 180°; C8-C9-S10-C11 172° | 0.038
5: C1-O2-C3-C4 0°; C5-C6-C7-C8 -105°; C6-C7-C8-C9 62°; C7-C8-C9-S10 173°; C8-C9-S10-C11 68° | 0.044